Bird cut from zinc sulfide, Zn13S13, heated, 1.5 ps at each temperature, computed

| temperature (K) | bonds left from before heating | pieces | outcome |
| --- | --- | --- | --- |
| 300 | 100% | 1 | bends but holds |
| 700 | 94% | 1 | bends but holds |
| 1100 | 94% | 1 | bends but holds |
| 1600 | 91% | 1 | bends but holds |
| 2200 | 77% | 2 | loses a piece |

Pieces at the end of 2200 K: Zn12S13 and Zn

Relaxed (Å):
S (-1.86, 1.23, 3.04); Zn (0.28, 0.71, 2.55); Zn (-2.19, 1.69, 0.84); S (-1.57, -4.74, 0.86); S (0.59, -1.12, 1.23); S (-0.90, 1.54, -1.04); S (-2.69, 3.96, 0.84); Zn (-1.60, -6.86, 0.66); Zn (0.53, -4.56, 1.27); Zn (2.55, -2.24, 1.64); Zn (0.95, 0.37, -0.42); Zn (-1.75, 3.55, 2.97); Zn (-0.75, 3.73, -0.32); Zn (0.41, 5.22, 2.14); S (-1.69, -8.99, 0.44); S (2.62, -4.43, 1.66); S (1.92, 2.32, 2.83); S (1.17, 4.92, 0.08); S (-0.58, 5.12, 4.01); Zn (3.87, 1.25, 2.72); Zn (2.17, 2.93, 0.59); S (4.39, -0.88, 1.94); S (2.85, 1.49, -1.07); Zn (4.46, 0.73, 0.26); S (5.68, 2.20, 1.60); Zn (6.75, 0.23, 2.26)